# Isomers, computed (isolated molecules, 298.15 K)

## C9H13NO2 (±0.2 kcal/mol)

| isomer | enthalpy above the lowest of these (kcal/mol) |
| --- | --- |
| C=C/C=C(\C(N)=O)C(=O)C(C)C | 0.0 |
| C=C/C=C(/C(N)=O)C(=O)C(C)C | 0.8 |

## C11H19N (±0.2 kcal/mol)

| isomer | enthalpy above the lowest of these (kcal/mol) |
| --- | --- |
| CC(C)/C=C/C=C/C=C/N(C)C | 0.0 |
| CC(C)/C=C/C=C\C=C\N(C)C | 1.0 |
| CC(C)/C=C/C=C/C=C\N(C)C | 4.4 |
| CC(C)/C=C/C=C\C=C/N(C)C | 6.3 |

## C14H21NO (±0.3 kcal/mol)

| isomer | enthalpy above the lowest of these (kcal/mol) |
| --- | --- |
| CC(C)c1coc(/C=C/[C@@H]2CCCCN2)c1 | 0.0 |
| CC(C)c1coc(/C=C\[C@@H]2CCCCN2)c1 | 3.6 |

## C7H15NO3SSi (±0.6 kcal/mol)

| isomer | enthalpy above the lowest of these (kcal/mol) |
| --- | --- |
| C[Si](C)(C)[C@@H]1C(=O)N[C@H]1S(C)(=O)=O | 0.0 |
| C[Si](C)(C)[C@@H]1NC(=O)[C@H]1S(C)(=O)=O | 4.0 |
| C[S@@](=O)/C=N\OC(=O)C[Si](C)(C)C | 43.2 |